# Acidities, calculated (gas phase, 298.15 K, from a machine-learned potential, ±0.5 kcal/mol)

## CS(=O)(=O)C(=O)CC(=O)C(F)(F)F

ion formed: atom; deprotonation enthalpy (kcal/mol)
CS(=O)(=O)C(=O)[CH-]C(=O)C(F)(F)F: C; 311.2
[CH2-]S(=O)(=O)C(=O)CC(=O)C(F)(F)F: C; 346.8

## CS(=O)(=O)C(=O)CC(=O)C(F)F

CS(=O)(=O)C(=O)[CH-]C(=O)C(F)F: C; 312.2
[CH2-]S(=O)(=O)C(=O)CC(=O)C(F)F: C; 345.9
CS(=O)(=O)C(=O)CC(=O)[C-](F)F: C; 347.5

## CS(=O)(=O)C(=O)CC(=O)CC#N

CS(=O)(=O)C(=O)[CH-]C(=O)CC#N: C; 309.4
CS(=O)(=O)C(=O)CC(=O)[CH-]C#N: C; 321.4
[CH2-]S(=O)(=O)C(=O)CC(=O)CC#N: C; 344.2